Geometry (calculated, gas phase, Å, at the energy minimum):

30
C9H17NO3
H -3.21 -4.05 1.89
C -1.80 0.14 1.03
C -0.81 -2.13 0.96
H -1.60 0.58 2.02
C 2.87 0.76 -1.19
H 1.21 -1.00 0.08
N -0.75 -0.80 0.68
O -2.05 -2.50 1.35
H 0.97 0.19 1.38
O 0.11 -2.91 0.84
C 1.56 2.82 -1.76
C 0.56 -0.21 0.44
H 2.60 0.24 -2.11
H 3.12 0.02 -0.44
C -1.82 1.24 -0.01
H -2.51 2.03 0.27
C 0.44 0.92 -0.56
H -2.12 0.83 -0.98
C -2.18 -3.90 1.59
H -1.50 -4.22 2.38
H 1.31 2.41 -2.74
H -1.95 -4.47 0.69
H -2.75 -0.37 1.06
H 2.48 3.39 -1.86
H 3.77 1.34 -1.39
O -0.55 1.85 -0.13
C 1.74 1.69 -0.75
H 0.76 3.49 -1.45
H 2.00 2.12 0.22
H 0.12 0.50 -1.53
SMILES: COC(=O)N1CCO[C@@H](C(C)C)C1

29
C8H16N2O3
C 2.31 -0.45 -1.06
H 0.68 -2.51 0.29
H -2.31 1.41 2.99
C -1.01 -1.87 -0.87
H 0.81 1.25 0.27
C 0.41 0.25 0.38
H -3.61 2.12 1.17
H 0.60 -0.11 1.39
C -1.80 0.66 2.39
H -1.23 0.67 -0.91
H 4.08 0.97 -2.36
N -1.80 1.11 1.00
C -1.08 0.27 0.10
H 4.32 2.05 -0.96
H -3.79 0.45 0.62
O 2.78 0.78 -0.75
H -2.31 -0.30 2.52
C 0.49 -1.98 -0.65
O -1.61 -1.06 0.13
C -3.17 1.35 0.55
H 0.97 -2.51 -1.46
N 1.05 -0.64 -0.58
H 4.80 0.33 -0.88
H -1.48 -2.85 -0.81
O 2.94 -1.26 -1.70
H -0.78 0.58 2.77
C 4.08 1.04 -1.28
H -1.20 -1.44 -1.86
H -3.15 1.69 -0.48
SMILES: COC(=O)N1CCO[C@@H](N(C)C)C1

23
C6H12N2O3
N 0.01 -0.53 0.04
H -0.22 -2.18 -1.18
C -0.73 -1.24 -0.99
C 2.12 -1.19 2.80
O 1.04 -2.42 0.78
O 1.26 -0.48 1.90
H 0.22 -0.25 -2.64
C -0.46 0.82 0.32
H 0.44 1.74 -1.40
C -0.79 -0.38 -2.22
H -1.17 3.43 -1.56
H -2.09 2.77 -0.39
C -0.56 1.60 -0.98
H 0.23 1.31 0.99
N -1.13 2.88 -0.71
O -1.35 0.89 -1.93
H -1.45 0.78 0.78
H 2.99 -1.57 2.28
C 0.79 -1.25 0.90
H 1.59 -2.01 3.26
H 2.42 -0.46 3.55
H -1.74 -1.45 -0.64
H -1.42 -0.83 -2.98
SMILES: COC(=O)N1CCO[C@@H](N)C1

25
C7H13NO3S
C -0.88 -0.18 1.29
C -1.67 1.17 -0.56
C 0.73 -3.01 -1.24
C -0.78 -1.37 0.35
O 1.29 1.39 1.44
H -0.52 -0.01 -1.94
H -1.47 2.10 -1.10
C -1.51 -0.03 -1.47
H 0.03 -2.78 -2.04
H -1.08 -2.28 0.86
O 0.67 2.63 -0.34
C 2.55 2.07 1.39
C 0.43 1.76 0.47
H 2.40 3.14 1.50
H 1.70 -3.26 -1.65
N -0.74 1.06 0.54
O -1.67 -1.24 -0.74
H -0.13 -0.23 2.07
H -2.28 -0.05 -2.24
S 0.96 -1.58 -0.17
H 3.05 1.87 0.45
H 0.36 -3.86 -0.66
H -2.68 1.20 -0.16
H 3.12 1.68 2.22
H -1.87 -0.19 1.74
SMILES: COC(=O)N1CCO[C@@H](SC)C1

23
C6H10N2O5
C -0.68 0.64 1.68
O -1.99 0.68 1.25
O -0.80 -1.72 1.43
O 1.82 -0.53 -0.53
H -1.49 2.18 -1.00
C -2.25 0.36 -0.13
C 2.54 -1.65 -1.08
H 1.91 -2.53 -1.07
C 0.31 1.28 0.71
H 0.16 2.36 0.76
H -0.63 1.10 2.66
H 1.33 1.05 1.01
N 0.06 0.85 -0.64
C 0.71 -0.21 -1.21
H 3.39 -1.78 -0.42
H -2.14 -0.72 -0.27
C -1.31 1.10 -1.05
O 0.34 -0.77 -2.22
N -0.20 -0.79 1.94
H -1.44 0.76 -2.08
H -3.28 0.65 -0.28
H 2.86 -1.43 -2.09
O 0.79 -0.88 2.64
SMILES: COC(=O)N1CCO[C@@H]([N+](=O)[O-])C1

21
C6H11NO3
H -2.03 -3.01 2.00
H -1.12 -1.92 3.08
H -0.26 -3.19 2.19
N 0.25 -0.01 0.02
C 1.49 0.71 -0.20
C -0.82 1.31 -1.70
C -0.62 -0.09 -1.14
H -1.57 -0.52 -0.86
C 0.18 -0.87 1.07
C 1.18 2.06 -0.80
H 0.64 2.67 -0.07
H 2.00 0.81 0.75
H 2.13 0.14 -0.89
H -1.39 1.91 -0.98
O 0.41 1.94 -1.98
O -0.95 -1.61 1.04
C -1.09 -2.49 2.16
H -1.37 1.26 -2.64
O 1.01 -0.96 1.95
H 2.10 2.57 -1.08
H -0.16 -0.72 -1.91
SMILES: COC(=O)N1CCOCC1